Bond strengths, calculated (isolated molecules, 298.15 K, some bonds left out, machine-learned potential, ±2 kJ/mol)

**CC(C)(C)c1ccccc1Cl**

{"bond": "C-C", "radicals_formed": "[CH3] (methyl radical) + C[C](C)c1ccccc1Cl", "bond_dissociation_enthalpy_kj_per_mol": 321.0}
{"bond": "C-Cl", "radicals_formed": "CC(C)(C)c1[c]cccc1 + [Cl] (chlorine atom)", "bond_dissociation_enthalpy_kj_per_mol": 385.7}
{"bond": "C-C", "radicals_formed": "C[C](C)C (tert-butyl radical) + Clc1[c]cccc1", "bond_dissociation_enthalpy_kj_per_mol": 404.1}
{"bond": "C-H", "radicals_formed": "[CH2]C(C)(C)c1ccccc1Cl + [H] (hydrogen atom)", "bond_dissociation_enthalpy_kj_per_mol": 422.1}
{"bond": "C-H", "radicals_formed": "CC(C)(C)c1[c]cccc1Cl + [H] (hydrogen atom)", "bond_dissociation_enthalpy_kj_per_mol": 460.9}
{"bond": "C-H", "radicals_formed": "CC(C)(C)c1c[c]ccc1Cl + [H] (hydrogen atom)", "bond_dissociation_enthalpy_kj_per_mol": 472.8}
{"bond": "C-H", "radicals_formed": "CC(C)(C)c1cc[c]cc1Cl + [H] (hydrogen atom)", "bond_dissociation_enthalpy_kj_per_mol": 473.9}
{"bond": "C-H", "radicals_formed": "CC(C)(C)c1ccc[c]c1Cl + [H] (hydrogen atom)", "bond_dissociation_enthalpy_kj_per_mol": 475.8}

**O=C(OCCO)OCOc1ccccc1**

{"bond": "C-O", "radicals_formed": "[CH2]OC(=O)OCCO + [O]c1ccccc1 (phenoxy radical)", "bond_dissociation_enthalpy_kj_per_mol": 288.5}
{"bond": "C-C", "radicals_formed": "[CH2]OC(=O)OCOc1ccccc1 + [CH2]O", "bond_dissociation_enthalpy_kj_per_mol": 363.3}
{"bond": "C-O", "radicals_formed": "[O]C(=O)OCCO + [CH2]Oc1ccccc1", "bond_dissociation_enthalpy_kj_per_mol": 374.6}
{"bond": "C-O", "radicals_formed": "[O]C(=O)OCOc1ccccc1 + [CH2]CO", "bond_dissociation_enthalpy_kj_per_mol": 377.6}
{"bond": "C-H", "radicals_formed": "O=C(OC[CH]O)OCOc1ccccc1 + [H] (hydrogen atom)", "bond_dissociation_enthalpy_kj_per_mol": 383.0}
{"bond": "C-O", "radicals_formed": "[CH2]COC(=O)OCOc1ccccc1 + [OH] (hydroxyl radical)", "bond_dissociation_enthalpy_kj_per_mol": 395.5}
{"bond": "C-H", "radicals_formed": "O=C(O[CH]Oc1ccccc1)OCCO + [H] (hydrogen atom)", "bond_dissociation_enthalpy_kj_per_mol": 412.7}
{"bond": "C-O", "radicals_formed": "O=[C]OCCO + [O]COc1ccccc1", "bond_dissociation_enthalpy_kj_per_mol": 413.4}
{"bond": "C-O", "radicals_formed": "[O]COC(=O)OCCO + [c]1ccccc1 (phenyl radical)", "bond_dissociation_enthalpy_kj_per_mol": 414.0}
{"bond": "C-H", "radicals_formed": "O=C(O[CH]CO)OCOc1ccccc1 + [H] (hydrogen atom)", "bond_dissociation_enthalpy_kj_per_mol": 415.3}
{"bond": "C-O", "radicals_formed": "O=[C]OCOc1ccccc1 + [O]CCO", "bond_dissociation_enthalpy_kj_per_mol": 422.4}
{"bond": "O-H", "radicals_formed": "[O]CCOC(=O)OCOc1ccccc1 + [H] (hydrogen atom)", "bond_dissociation_enthalpy_kj_per_mol": 443.2}
{"bond": "C-H", "radicals_formed": "O=C(OCCO)OCOc1c[c]ccc1 + [H] (hydrogen atom)", "bond_dissociation_enthalpy_kj_per_mol": 467.8}
{"bond": "C-H", "radicals_formed": "O=C(OCCO)OCOc1cc[c]cc1 + [H] (hydrogen atom)", "bond_dissociation_enthalpy_kj_per_mol": 471.1}
{"bond": "C-H", "radicals_formed": "O=C(OCCO)OCOc1[c]cccc1 + [H] (hydrogen atom)", "bond_dissociation_enthalpy_kj_per_mol": 472.3}

**COCCP(=O)(O)O**

{"bond": "C-O", "radicals_formed": "[CH3] (methyl radical) + [O]CCP(=O)(O)O", "bond_dissociation_enthalpy_kj_per_mol": 359.3}
{"bond": "C-O", "radicals_formed": "C[O] (methoxy radical) + [CH2]CP(=O)(O)O", "bond_dissociation_enthalpy_kj_per_mol": 367.9}
{"bond": "C-C", "radicals_formed": "[CH2]OC + [CH2]P(=O)(O)O", "bond_dissociation_enthalpy_kj_per_mol": 375.1}
{"bond": "C-P", "radicals_formed": "[CH2]COC + O=[P](O)O", "bond_dissociation_enthalpy_kj_per_mol": 399.3}
{"bond": "C-H", "radicals_formed": "CO[CH]CP(=O)(O)O + [H] (hydrogen atom)", "bond_dissociation_enthalpy_kj_per_mol": 405.3}
{"bond": "C-H", "radicals_formed": "[CH2]OCCP(=O)(O)O + [H] (hydrogen atom)", "bond_dissociation_enthalpy_kj_per_mol": 409.3}
{"bond": "C-H", "radicals_formed": "COC[CH]P(=O)(O)O + [H] (hydrogen atom)", "bond_dissociation_enthalpy_kj_per_mol": 424.0}
{"bond": "O-H", "radicals_formed": "COCCP([O])(=O)O + [H] (hydrogen atom)", "bond_dissociation_enthalpy_kj_per_mol": 482.4}
{"bond": "O-P", "radicals_formed": "COCC[P](=O)O + [OH] (hydroxyl radical)", "bond_dissociation_enthalpy_kj_per_mol": 512.4}

**CC(C)c1ccc2ccc(Cl)nc2c1**

{"bond": "C-H", "radicals_formed": "C[C](C)c1ccc2ccc(Cl)nc2c1 + [H] (hydrogen atom)", "bond_dissociation_enthalpy_kj_per_mol": 360.0}
{"bond": "C-Cl", "radicals_formed": "CC(C)c1ccc2cc[c]nc2c1 + [Cl] (chlorine atom)", "bond_dissociation_enthalpy_kj_per_mol": 386.9}
{"bond": "C-C", "radicals_formed": "C[CH]C (isopropyl radical) + Clc1ccc2cc[c]cc2n1", "bond_dissociation_enthalpy_kj_per_mol": 425.1}
{"bond": "C-H", "radicals_formed": "[CH2]C(C)c1ccc2ccc(Cl)nc2c1 + [H] (hydrogen atom)", "bond_dissociation_enthalpy_kj_per_mol": 425.2}
{"bond": "C-H", "radicals_formed": "CC(C)c1[c]cc2ccc(Cl)nc2c1 + [H] (hydrogen atom)", "bond_dissociation_enthalpy_kj_per_mol": 470.2}
{"bond": "C-H", "radicals_formed": "CC(C)c1c[c]c2ccc(Cl)nc2c1 + [H] (hydrogen atom)", "bond_dissociation_enthalpy_kj_per_mol": 472.0}
{"bond": "C-H", "radicals_formed": "CC(C)c1ccc2[c]cc(Cl)nc2c1 + [H] (hydrogen atom)", "bond_dissociation_enthalpy_kj_per_mol": 472.1}
{"bond": "C-H", "radicals_formed": "CC(C)c1ccc2c[c]c(Cl)nc2c1 + [H] (hydrogen atom)", "bond_dissociation_enthalpy_kj_per_mol": 479.6}
{"bond": "C-H", "radicals_formed": "CC(C)c1[c]c2nc(Cl)ccc2cc1 + [H] (hydrogen atom)", "bond_dissociation_enthalpy_kj_per_mol": 481.0}